A relaxed molecule: calculated positions (pm); atoms in the order of the SMILES, hydrogens last

28
C13H13NO
C -507.7 -262.8 143.7
C -431.3 -175.3 111.6
C -338.9 -69.5 71.8
C -217.1 -118.0 -4.1
C -220.4 -234.8 -80.2
C -108.3 -273.1 -152.6
C 7.2 -196.0 -149.3
C 12.9 -79.0 -73.0
C 137.2 -1.9 -71.7
C 159.2 109.5 -0.8
N 280.0 178.4 -3.2
C 301.2 292.5 70.2
C 438.7 352.7 57.0
O 215.1 341.0 140.8
C -101.1 -41.6 -1.0
H -575.1 -339.4 172.9
H -306.6 -15.3 160.9
H -393.2 2.5 10.0
H -310.0 -295.3 -81.6
H -110.7 -363.6 -211.7
H 94.3 -226.7 -205.6
H 217.1 -40.6 -134.0
H 86.3 155.5 64.2
H 354.9 143.0 -60.0
H 485.6 353.4 155.2
H 502.6 299.2 -12.9
H 428.2 456.0 24.5
H -99.9 48.6 58.9

Bonds of each atom but hydrogen, with their lengths:
C1: C2 120.5, H16 106.1
C2: C1 120.5, C3 146.0
C3: C2 146.0, C4 151.5, H17 109.2, H18 109.3
C4: C3 151.5, C5 139.4, C15 138.9
C5: C4 139.4, C6 138.8, H19 108.1
C6: C5 138.8, C7 138.9, H20 108.1
C7: C6 138.9, C8 139.8, H21 108.2
C8: C7 139.8, C9 146.3, C15 139.9
C9: C8 146.3, C10 133.9, H22 108.5
C10: C9 133.9, N11 139.1, H23 108.0
N11: C10 139.1, C12 137.3, H24 100.4
C12: N11 137.3, C13 150.7, O14 121.4
C13: C12 150.7, H25 108.8, H26 108.8, H27 108.8
O14: C12 121.4
C15: C4 138.9, C8 139.9, H28 108.3

Double bonds: C9=C10, C12=O14
Triple bond: C1#C2
Aromatic bonds: C4:C5, C4:C15, C5:C6, C6:C7, C7:C8, C8:C15

C9=C10 E: C8 and N11 on opposite sides

SMILES: C#CCc1cccc(/C=C/NC(C)=O)c1